# Electron affinities of radicals, calculated (isolated molecules, 298.15 K, machine-learned potential, ±2 kJ/mol)

| radical | anion | electron affinity (kJ/mol) |
| --- | --- | --- |
| [CH2]S(=O)C(C=C)S(C)=O | C=CC(S([CH2-])=O)S(C)=O | 224 |
| C=C[C](S(C)=O)S(C)=O | C=C[C-](S(C)=O)S(C)=O | 235 |
| [CH2]S(=O)(=O)c1ccc(C(C)=O)cn1 | [CH2-]S(=O)(=O)c1ccc(C(C)=O)cn1 | 256 |
| [CH2]C(=O)c1ccc(S(C)(=O)=O)nc1 | [CH2-]C(=O)c1ccc(S(C)(=O)=O)nc1 | 262 |
| [O]c1cc(O)ccn1 | [O-]c1cc(O)ccn1 | 271 |
| [O]c1ccnc(O)c1 | [O-]c1ccnc(O)c1 | 296 |